Conformers, computed (gas phase, atoms numbered as in the SMILES, hydrogens last, ±0.1 kcal/mol)

C=C[C@H]1C[C@H](C)[C@@H](S(C)(=O)=O)N1

| conformer | shape | relative energy (kcal/mol) |
| --- | --- | --- |
| 1 | C1-C2-C3-C4 120°; C5-C7-S8-C9 62° | 0.00 |
| 2 | C1-C2-C3-C4 -110°; C5-C7-S8-C9 61° | 0.45 |
| 3 | C1-C2-C3-C4 -127°; C5-C7-S8-C9 -172° | 1.50 |
| 4 | C1-C2-C3-C4 10°; C5-C7-S8-C9 -173° | 1.55 |
| 5 | C1-C2-C3-C4 125°; C5-C7-S8-C9 -81° | 1.69 |

C=C[C@H]1C[C@@H](C)[C@@H](S(C)(=O)=O)N1

| conformer | shape | relative energy (kcal/mol) |
| --- | --- | --- |
| 1 | C1-C2-C3-C4 119°; C5-C7-S8-C9 168° | 0.00 |
| 2 | C1-C2-C3-C4 122°; C5-C7-S8-C9 64° | 1.42 |
| 3 | C1-C2-C3-C4 -111°; C5-C7-S8-C9 63° | 1.61 |
| 4 | C1-C2-C3-C4 -105°; C5-C7-S8-C9 -86° | 1.84 |
| 5 | C1-C2-C3-C4 14°; C5-C7-S8-C9 166° | 2.48 |

O=S(=O)(c1cccc2cc[nH]c12)C1CCNCC1

| conformer | shape | relative energy (kcal/mol) |
| --- | --- | --- |
| 1 | O1-S2-C4-C5 -30°; O1-S2-C13-C14 176°; S2 on C13 equatorial; hydrogen bond N11-H···O3 2.12 Å | 0.00 |
| 2 | O1-S2-C4-C5 34°; O1-S2-C13-C14 -174°; S2 on C13 equatorial; hydrogen bond N11-H···O3 2.11 Å | 0.00 |
| 3 | O1-S2-C4-C5 166°; O1-S2-C13-C14 -72°; S2 on C13 axial; hydrogen bond N11-H···O1 2.11 Å | 2.79 |
| 4 | O1-S2-C4-C5 -23°; O1-S2-C13-C14 -75°; S2 on C13 axial; hydrogen bond N11-H···O3 2.17 Å | 2.95 |
| 5 | O1-S2-C4-C5 -27°; O1-S2-C13-C14 47°; S2 on C13 axial; hydrogen bond N11-H···O3 2.12 Å | 4.21 |

COC(=O)[C@H]1CC[C@H](CC#N)C1=O

| conformer | shape | relative energy (kcal/mol) |
| --- | --- | --- |
| 1 | C1-O2-C3-O4 -3°; O2-C3-C5-C6 145°; C7-C8-C9-C10 -52° | 0.00 |
| 2 | C1-O2-C3-O4 -2°; O2-C3-C5-C6 145°; C7-C8-C9-C10 64° | 0.12 |
| 3 | C1-O2-C3-O4 1°; O2-C3-C5-C6 -64°; C7-C8-C9-C10 65° | 0.89 |
| 4 | C1-O2-C3-O4 2°; O2-C3-C5-C6 -62°; C7-C8-C9-C10 -52° | 1.06 |
| 5 | C1-O2-C3-O4 0°; O2-C3-C5-C6 99°; C7-C8-C9-C10 -50° | 1.26 |

COC(=O)[C@H]1CC[C@@H](CC#N)C1=O

| conformer | shape | relative energy (kcal/mol) |
| --- | --- | --- |
| 1 | C1-O2-C3-O4 0°; O2-C3-C5-C6 101°; C7-C8-C9-C10 -64° | 0.00 |
| 2 | C1-O2-C3-O4 -4°; O2-C3-C5-C6 -172°; C7-C8-C9-C10 60° | 0.19 |
| 3 | C1-O2-C3-O4 2°; O2-C3-C5-C6 -69°; C7-C8-C9-C10 50° | 0.25 |
| 4 | C1-O2-C3-O4 1°; O2-C3-C5-C6 -67°; C7-C8-C9-C10 -64° | 0.68 |

COC(=O)[C@H]1SC[C@@H](C)C[C@H]1SC

| conformer | shape | relative energy (kcal/mol) |
| --- | --- | --- |
| 1 | C1-O2-C3-O4 -1°; O2-C3-C5-S6 116°; C10-C11-S12-C13 -174°; C3 on C5 axial; C9 on C8 equatorial; S12 on C11 equatorial | 0.00 |
| 2 | C1-O2-C3-O4 2°; O2-C3-C5-S6 -67°; C10-C11-S12-C13 -177°; C3 on C5 axial; C9 on C8 equatorial; S12 on C11 equatorial | 0.98 |
| 3 | C1-O2-C3-O4 2°; O2-C3-C5-S6 94°; C10-C11-S12-C13 35°; C3 on C5 axial; C9 on C8 equatorial; S12 on C11 equatorial | 1.12 |
| 4 | C1-O2-C3-O4 1°; O2-C3-C5-S6 107°; C10-C11-S12-C13 -69°; C3 on C5 axial; C9 on C8 equatorial; S12 on C11 equatorial | 1.91 |
| 5 | C1-O2-C3-O4 -2°; O2-C3-C5-S6 -69°; C10-C11-S12-C13 57°; C3 on C5 axial; C9 on C8 equatorial; S12 on C11 equatorial | 3.27 |